Calculated conformers (gas phase, atoms numbered as in the SMILES, hydrogens last, machine-learned potential, ±0.004 eV)

Cc1ccc(C[C@](O)(C#N)CC#N)cc1

conformer: shape | energy above the lowest (eV)
1: C4-C5-C6-C7 87°; C5-C6-C7-O8 55°; C6-C7-O8-H23 -50°; C6-C7-C11-C12 57° | 0.000
2: C4-C5-C6-C7 -90°; C5-C6-C7-O8 56°; C6-C7-O8-H23 -51°; C6-C7-C11-C12 57° | 0.001
3: C4-C5-C6-C7 -79°; C5-C6-C7-O8 -174°; C6-C7-O8-H23 -178°; C6-C7-C11-C12 -171° | 0.034
4: C4-C5-C6-C7 98°; C5-C6-C7-O8 -177°; C6-C7-O8-H23 56°; C6-C7-C11-C12 -61° | 0.035
5: C4-C5-C6-C7 -81°; C5-C6-C7-O8 -176°; C6-C7-O8-H23 -172°; C6-C7-C11-C12 -58° | 0.043

c1ccc(CO[C@H]2CCCCS2)cc1

1: C3-C4-C5-O6 128°; C4-C5-O6-C7 -64°; C5-O6-C7-C8 170°; O6 on C7 axial | 0.000
2: C3-C4-C5-O6 -107°; C4-C5-O6-C7 -175°; C5-O6-C7-C8 169°; O6 on C7 axial | 0.046
3: C3-C4-C5-O6 -110°; C4-C5-O6-C7 127°; C5-O6-C7-C8 174°; O6 on C7 axial | 0.077
4: C3-C4-C5-O6 -55°; C4-C5-O6-C7 -61°; C5-O6-C7-C8 172°; O6 on C7 equatorial | 0.097
5: C3-C4-C5-O6 -52°; C4-C5-O6-C7 179°; C5-O6-C7-C8 166°; O6 on C7 equatorial | 0.153

C=C(c1ccco1)[C@H]1CO1

1: C1-C2-C3-C4 175°; C1-C2-C8-C9 -73° | 0.000
2: C1-C2-C3-C4 -173°; C1-C2-C8-C9 44° | 0.047
3: C1-C2-C3-C4 -6°; C1-C2-C8-C9 -71° | 0.053
4: C1-C2-C3-C4 -16°; C1-C2-C8-C9 37° | 0.149

CO/N=C/c1cnnc(O[C@H](Cl)COc2ccccc2O)n1

1: C1-O2-N3-C4 -178°; N3-C4-C5-C6 2°; N8-C9-O10-C11 -169°; C9-O10-C11-Cl12 -143°; O10-C11-C13-O14 -63° | 0.000
2: C1-O2-N3-C4 179°; N3-C4-C5-C6 -1°; N8-C9-O10-C11 -5°; C9-O10-C11-Cl12 -81°; O10-C11-C13-O14 -69° | 0.002
3: C1-O2-N3-C4 179°; N3-C4-C5-C6 -1°; N8-C9-O10-C11 -6°; C9-O10-C11-Cl12 -150°; O10-C11-C13-O14 -178° | 0.097
4: C1-O2-N3-C4 -179°; N3-C4-C5-C6 2°; N8-C9-O10-C11 174°; C9-O10-C11-Cl12 -76°; O10-C11-C13-O14 -173° | 0.135
5: C1-O2-N3-C4 180°; N3-C4-C5-C6 176°; N8-C9-O10-C11 175°; C9-O10-C11-Cl12 -81°; O10-C11-C13-O14 -69° | 0.159

O=C(CCl)Nc1cccc(C(=O)O)c1

1: O1-C2-C3-Cl4 -179°; O1-C2-N5-C6 0°; C2-N5-C6-C7 1°; C9-C10-C11-O12 -180°; C10-C11-O13-H21 -180° | 0.000
2: O1-C2-C3-Cl4 177°; O1-C2-N5-C6 0°; C2-N5-C6-C7 0°; C9-C10-C11-O12 1°; C10-C11-O13-H21 180° | 0.010
3: O1-C2-C3-Cl4 178°; O1-C2-N5-C6 0°; C2-N5-C6-C7 179°; C9-C10-C11-O12 -180°; C10-C11-O13-H21 180° | 0.049

Cc1ncc(C=O)nc1C#N

1: C4-C5-C6-O7 0° | 0.000
2: C4-C5-C6-O7 -180° | 0.172